**Vibrations, calculated (gas phase, harmonic)**

CN(C)/C=N/N, C3H9N3

Harmonic vibrations (cm^-1): 92, 132, 175, 197, 223, 234, 371, 396, 497, 599, 896, 989, 998, 1085, 1090, 1132, 1139, 1178, 1278, 1301, 1366, 1431, 1448, 1473, 1489, 1496, 1515, 1537, 1647, 1710, 2997, 3008, 3087, 3098, 3108, 3134, 3155, 3466, 3545
Zero-point energy: 3.578 eV
Entropy at 298.15 K (vibrations below 60 cm^-1 counted as 60): 355.5 J/(mol K)
Rotational constants (GHz): 8.147, 2.066, 1.712

CN(C)/C=N\N, C3H9N3

Harmonic vibrations (cm^-1): 115, 202, 213, 250, 294, 368, 396, 470, 593, 712, 826, 873, 913, 1061, 1082, 1102, 1130, 1186, 1247, 1325, 1344, 1390, 1446, 1473, 1499, 1507, 1514, 1526, 1645, 1687, 2978, 2992, 3088, 3091, 3136, 3146, 3148, 3427, 3611
Zero-point energy: 3.596 eV
Entropy at 298.15 K (vibrations below 60 cm^-1 counted as 60): 338.5 J/(mol K)
Rotational constants (GHz): 6.781, 2.581, 2.120

N/C=C/c1cccc(CCl)c1, C9H10ClN

Harmonic vibrations (cm^-1): 20, 67, 96, 124, 149, 268, 279, 308, 366, 386, 434, 452, 531, 600, 617, 636, 702, 728, 781, 804, 834, 906, 910, 920, 961, 987, 991, 1016, 1084, 1111, 1168, 1185, 1190, 1219, 1279, 1300, 1327, 1338, 1348, 1389, 1479, 1496, 1524, 1631, 1653, 1656, 1720, 3097, 3143, 3161, 3171, 3174, 3182, 3183, 3201, 3568, 3678
Zero-point energy: 4.620 eV
Entropy at 298.15 K (vibrations below 60 cm^-1 counted as 60): 431.9 J/(mol K)
Rotational constants (GHz): 1.380, 0.517, 0.394